# Vibrations of C[S@](=O)CNC(=O)C[SiH3], C4H11NO2SSi (computed, isolated molecules, harmonic)

Vibrational wavenumbers, cm⁻¹: 24, 58, 64, 71, 141, 155, 210, 238, 255, 316, 342, 381, 491, 527, 549, 562, 642, 662, 696, 726, 796, 854, 869, 942, 951, 962, 963, 970, 1018, 1094, 1096, 1148, 1193, 1226, 1296, 1324, 1340, 1445, 1451, 1458, 1474, 1545, 1731, 2252, 2257, 2290, 3050, 3057, 3075, 3114, 3151, 3158, 3162, 3612
Zero-point energy: 95.0 kcal/mol
Entropy at 298.15 K (vibrations below 60 cm^-1 counted as 60): 455.5 J/(mol K)
Rotational constants (GHz): 2.077, 0.610, 0.574